# Reaction enthalpies from bond strengths, calculated (isolated molecules, 298.15 K, bond dissociation enthalpies in kJ/mol, from a machine-learned potential, ±2 kJ/mol)

Cc1ccc(COO)cc1 + [H][H] → OOCc1ccccc1 + C
Broken: C-C in Cc1ccc(COO)cc1 433, H-H in [H][H] 435
Formed: C-H in OOCc1ccccc1 472, C-H in C 438
ΔH = 868 - 910 = -42 kJ/mol

O=C=CC=CCl + F → O=C=CC=CF + Cl
Broken: C-Cl in O=C=CC=CCl 406, F-H in F 570
Formed: C-F in O=C=CC=CF 522, Cl-H in Cl 431
ΔH = 976 - 953 = 23 kJ/mol